# Bonds broken and formed (computed, gas phase, 298.15 K, bond dissociation enthalpies in kcal/mol, machine-learned potential, ±0.5 kcal/mol)

C=CN1CCN(Br)CC1 + ClCl (chlorine) → Cl (hydrogen chloride) + C=CN1CCN(Br)CC1Cl: ΔH -32.3 kcal/mol
  broken: H-C in C=CN1CCN(Br)CC1 92.5, Cl-Cl in ClCl (chlorine) 57.8
  formed: H-Cl in Cl (hydrogen chloride) 103.0, C-Cl in C=CN1CCN(Br)CC1Cl 79.6